Calculated reaction enthalpies from bond strengths (isolated molecules, 298.15 K, bond dissociation enthalpies in kcal/mol, ±0.6 kcal/mol)

COc1ccc(C(N)COC(C)=O)cc1 + C (methane) → CC(C)=O (acetone) + COc1ccc(C(N)CO)cc1; broken C-O in COc1ccc(C(N)COC(C)=O)cc1 99.3, C-H in C (methane) 104.7; formed C-C in CC(C)=O (acetone) 84.2, O-H in COc1ccc(C(N)CO)cc1 105.5; ΔH 204.0 - 189.7 = 14.3 kcal/mol